Computed vibrations of C/C=[N+](/C)[O-], C3H7NO (isolated molecules, harmonic)

Harmonic vibrations (cm^-1): 123, 162, 237, 269, 451, 585, 616, 698, 880, 1043, 1047, 1119, 1150, 1151, 1234, 1397, 1438, 1459, 1473, 1478, 1489, 1508, 1651, 3039, 3072, 3097, 3150, 3170, 3172, 3235
Zero-point energy: 2.765 eV
Entropy at 298.15 K (vibrations below 60 cm^-1 counted as 60): 317.0 J/(mol K)
Rotational constants (GHz): 10.599, 3.974, 2.997